Calculated deprotonation enthalpies (gas phase, 298.15 K, from a machine-learned potential, ±1.8 kJ/mol)

**Sc1cccnc1Cl**

| ion formed | atom | deprotonation enthalpy (kJ/mol) |
| --- | --- | --- |
| [S-]c1cccnc1Cl | S | 1386.9 |

**Nc1cnc(O)[nH]1**

| ion formed | atom | deprotonation enthalpy (kJ/mol) |
| --- | --- | --- |
| Nc1cnc(O)[n-]1 | N | 1451.5 |
| Nc1cnc([O-])[nH]1 | O | 1453.7 |
| [NH-]c1cnc(O)[nH]1 | N | 1547.6 |

**FC1CNSC1**

| ion formed | atom | deprotonation enthalpy (kJ/mol) |
| --- | --- | --- |
| FC1C[N-]SC1 | N | 1561.0 |

**CC(C)CC(=O)F**

| ion formed | atom | deprotonation enthalpy (kJ/mol) |
| --- | --- | --- |
| CC(C)[CH-]C(=O)F | C | 1507.1 |

**N#CC1(N)CC1[N+](=O)[O-]**

| ion formed | atom | deprotonation enthalpy (kJ/mol) |
| --- | --- | --- |
| N#CC1(N)C[C-]1[N+](=O)[O-] | C | 1462.8 |